## Conformers (computed, isolated molecules, atoms numbered as in the SMILES, hydrogens last, ±0.1 kcal/mol)

### CC(=O)N[C@H]1CCC[C@@H]1N(C)C(=O)[C@H]1C[C@H](S(N)(=O)=O)NS1

| conformer | shape | ΔE (kcal/mol) |
| --- | --- | --- |
| 1 | C1-C2-N4-C5 167°; C2-N4-C5-C6 154°; C8-C9-N10-C11 -45°; C9-N10-C12-O13 0°; N10-C12-C14-C15 161° | 0.00 |
| 2 | C1-C2-N4-C5 -180°; C2-N4-C5-C6 167°; C8-C9-N10-C11 -38°; C9-N10-C12-O13 175°; N10-C12-C14-C15 174°; hydrogen bond N18-H···O3 1.96 Å; hydrogen bond N21-H···O19 2.14 Å | 0.19 |
| 3 | C1-C2-N4-C5 178°; C2-N4-C5-C6 -62°; C8-C9-N10-C11 -48°; C9-N10-C12-O13 -177°; N10-C12-C14-C15 163° | 0.28 |
| 4 | C1-C2-N4-C5 168°; C2-N4-C5-C6 154°; C8-C9-N10-C11 -46°; C9-N10-C12-O13 0°; N10-C12-C14-C15 161° | 0.32 |
| 5 | C1-C2-N4-C5 171°; C2-N4-C5-C6 143°; C8-C9-N10-C11 -61°; C9-N10-C12-O13 -6°; N10-C12-C14-C15 169° | 0.81 |

### C#C[C@H]1C[C@H]1/C=C\CCl

| conformer | shape | ΔE (kcal/mol) |
| --- | --- | --- |
| 1 | C4-C5-C6-C7 -139°; C6-C7-C8-Cl9 -115° | 0.00 |
| 2 | C4-C5-C6-C7 -56°; C6-C7-C8-Cl9 111° | 0.80 |
| 3 | C4-C5-C6-C7 141°; C6-C7-C8-Cl9 112° | 1.03 |
| 4 | C4-C5-C6-C7 139°; C6-C7-C8-Cl9 -136° | 1.55 |

### C#C[C@H]1C[C@@H]1/C=C\CCl

| conformer | shape | ΔE (kcal/mol) |
| --- | --- | --- |
| 1 | C4-C5-C6-C7 -122°; C6-C7-C8-Cl9 110° | 0.00 |
| 2 | C4-C5-C6-C7 48°; C6-C7-C8-Cl9 -111° | 0.31 |
| 3 | C4-C5-C6-C7 -39°; C6-C7-C8-Cl9 -104° | 2.86 |

### N#Cc1cccc(/C=C/CF)c1

| conformer | shape | ΔE (kcal/mol) |
| --- | --- | --- |
| 1 | C6-C7-C8-C9 -168°; C8-C9-C10-F11 1° | 0.00 |
| 2 | C6-C7-C8-C9 -12°; C8-C9-C10-F11 0° | 0.19 |

### N#Cc1cccc(/C=C\CF)c1

| conformer | shape | ΔE (kcal/mol) |
| --- | --- | --- |
| 1 | C6-C7-C8-C9 -40°; C8-C9-C10-F11 94° | 0.00 |
| 2 | C6-C7-C8-C9 -145°; C8-C9-C10-F11 -92° | 0.28 |
| 3 | C6-C7-C8-C9 37°; C8-C9-C10-F11 143° | 0.40 |
| 4 | C6-C7-C8-C9 -146°; C8-C9-C10-F11 29° | 2.62 |

### O[C@H](c1cc2ccnnc2cn1)c1ncn[nH]1

| conformer | shape | ΔE (kcal/mol) |
| --- | --- | --- |
| 1 | H18-O1-C2-C3 134°; O1-C2-C3-C4 0°; O1-C2-C13-N14 -10°; hydrogen bond O1-H···N14 2.07 Å | 0.00 |
| 2 | H18-O1-C2-C3 -15°; O1-C2-C3-C4 -167°; O1-C2-C13-N14 -173°; hydrogen bond O1-H···N12 1.93 Å | 0.50 |